## Bond dissociation enthalpy by substituent (calculated, isolated molecules, 298.15 K, machine-learned potential, ±2 kJ/mol)

substituent	molecule	product	bond dissociation enthalpy (kJ/mol)
phenyl	CS(=O)(=O)COc1cccc(-c2ccccc2)c1	CS(=O)(=O)COc1[c]c(-c2ccccc2)ccc1 + [H]	468
methylthio	CSc1cccc(OCS(C)(=O)=O)c1	CSc1[c]c(OCS(C)(=O)=O)ccc1 + [H]	470
tert-butyl	CC(C)(C)c1cccc(OCS(C)(=O)=O)c1	CC(C)(C)c1[c]c(OCS(C)(=O)=O)ccc1 + [H]	467
fluoro	CS(=O)(=O)COc1cccc(F)c1	CS(=O)(=O)COc1[c]c(F)ccc1 + [H]	488
hydroxymethyl	CS(=O)(=O)COc1cccc(CO)c1	CS(=O)(=O)COc1[c]c(CO)ccc1 + [H]	469
cyclopropyl	CS(=O)(=O)COc1cccc(C2CC2)c1	CS(=O)(=O)COc1[c]c(C2CC2)ccc1 + [H]	470
nitro	CS(=O)(=O)COc1cccc([N+](=O)[O-])c1	CS(=O)(=O)COc1[c]c([N+](=O)[O-])ccc1 + [H]	489
carbamoyl	CS(=O)(=O)COc1cccc(C(N)=O)c1	CS(=O)(=O)COc1[c]c(C(N)=O)ccc1 + [H]	463
dimethylamino	CN(C)c1cccc(OCS(C)(=O)=O)c1	CN(C)c1[c]c(OCS(C)(=O)=O)ccc1 + [H]	467
bromo	CS(=O)(=O)COc1cccc(Br)c1	CS(=O)(=O)COc1[c]c(Br)ccc1 + [H]	479
acetyl	CC(=O)c1cccc(OCS(C)(=O)=O)c1	CC(=O)c1[c]c(OCS(C)(=O)=O)ccc1 + [H]	469
acetoxy	CC(=O)Oc1cccc(OCS(C)(=O)=O)c1	CC(=O)Oc1[c]c(OCS(C)(=O)=O)ccc1 + [H]	470

substituent	molecule	product	bond dissociation enthalpy (kJ/mol)
methyl	CCCc1cccc(S)c1	[CH2]C + [CH2]c1cccc(S)c1	322
nitro	O=[N+]([O-])CCc1cccc(S)c1	[CH2][N+](=O)[O-] + [CH2]c1cccc(S)c1	330
formyl	O=CCCc1cccc(S)c1	[CH2]C=O + [CH2]c1cccc(S)c1	297
hydroxy	OCCc1cccc(S)c1	[CH2]O + [CH2]c1cccc(S)c1	317
trifluoromethyl	FC(F)(F)CCc1cccc(S)c1	[CH2]C(F)(F)F + [CH2]c1cccc(S)c1	339
H	CCc1cccc(S)c1	[CH3] + [CH2]c1cccc(S)c1	325
chloro	Sc1cccc(CCCl)c1	[CH2]c1cccc(S)c1 + [CH2]Cl	321
aminomethyl	NCCCc1cccc(S)c1	[CH2]CN + [CH2]c1cccc(S)c1	328
methylsulfonyl	CS(=O)(=O)CCc1cccc(S)c1	[CH2]S(C)(=O)=O + [CH2]c1cccc(S)c1	343
cyano	N#CCCc1cccc(S)c1	[CH2]C#N + [CH2]c1cccc(S)c1	298
tert-butyl	CC(C)(C)CCc1cccc(S)c1	[CH2]C(C)(C)C + [CH2]c1cccc(S)c1	324
hydroxymethyl	OCCCc1cccc(S)c1	[CH2]CO + [CH2]c1cccc(S)c1	328

substituent	molecule	product	bond dissociation enthalpy (kJ/mol)
carboxy	NC(CCl)CC(=O)O	N[CH]CCl + [CH2]C(=O)O	325
acetamido	CC(=O)NCC(N)CCl	[CH2]NC(C)=O + N[CH]CCl	317
aminomethyl	NCCC(N)CCl	[CH2]CN + N[CH]CCl	340
phenyl	NC(CCl)Cc1ccccc1	N[CH]CCl + [CH2]c1ccccc1	291
H	CC(N)CCl	[CH3] + N[CH]CCl	339
vinyl	C=CCC(N)CCl	[CH2]C=C + N[CH]CCl	279
dimethylamino	CN(C)CC(N)CCl	[CH2]N(C)C + N[CH]CCl	305
formyl	NC(CCl)CC=O	N[CH]CCl + [CH2]C=O	311
ethynyl	C#CCC(N)CCl	C#C[CH2] + N[CH]CCl	293
isopropyl	CC(C)CC(N)CCl	[CH2]C(C)C + N[CH]CCl	336
acetyl	CC(=O)CC(N)CCl	[CH2]C(C)=O + N[CH]CCl	318
hydroxymethyl	NC(CCl)CCO	N[CH]CCl + [CH2]CO	348